## Electron affinities of radicals, computed (gas phase, 298.15 K, from a machine-learned potential, ±0.4 kcal/mol)

radical      anion         electron affinity (kcal/mol)
CC(Br)CC[O]  CC(Br)CC[O-]  51.1